Calculated vibrations (isolated molecules, harmonic):

**C=C[C@@H](S/C=C/P(C)C)S(C)(=O)=O, C8H15O2PS2**

Frequencies (harmonic, cm-1): 14, 28, 46, 64, 71, 88, 152, 173, 177, 182, 194, 203, 218, 220, 263, 284, 314, 316, 341, 360, 403, 424, 510, 516, 592, 686, 708, 723, 764, 782, 801, 832, 836, 845, 889, 934, 954, 959, 966, 970, 972, 990, 1024, 1094, 1146, 1197, 1222, 1246, 1304, 1314, 1326, 1330, 1347, 1372, 1453, 1455, 1466, 1466, 1467, 1476, 1482, 1611, 1687, 3024, 3026, 3040, 3066, 3107, 3112, 3112, 3129, 3131, 3154, 3166, 3171, 3183, 3185, 3247
Zero-point energy: 137.4 kcal/mol
Entropy at 298.15 K (vibrations below 60 cm^-1 counted as 60): 560.4 J/(mol K)
Rotational constants (GHz): 1.020, 0.273, 0.234

**C=C[C@@H](S/C=C/P(C)C)[S@](C)=O, C8H15OPS2**

Frequencies (harmonic, cm-1): 10, 42, 49, 54, 78, 114, 140, 190, 194, 200, 202, 210, 229, 250, 273, 289, 302, 310, 349, 370, 379, 538, 579, 686, 700, 722, 753, 762, 776, 794, 823, 832, 888, 931, 944, 955, 956, 967, 969, 992, 1027, 1089, 1108, 1161, 1199, 1259, 1302, 1314, 1321, 1328, 1330, 1447, 1459, 1466, 1467, 1470, 1476, 1482, 1606, 1684, 3024, 3026, 3041, 3045, 3099, 3112, 3112, 3130, 3130, 3153, 3154, 3165, 3172, 3174, 3248
Zero-point energy: 133.8 kcal/mol
Entropy at 298.15 K (vibrations below 60 cm^-1 counted as 60): 547.2 J/(mol K)
Rotational constants (GHz): 1.055, 0.286, 0.262